Calculated positions (Å), relaxed positions (Å), forces (eV/Å, ±0.009) and work on the way back, half of force times distance (eV), distorted molecules. Atoms in the order of the SMILES, hydrogens last

CC[C@@](N)(O)[C@@H]1CO1

Positions:
C1 -1.106 0.748 1.597
C2 0.305 0.255 1.397
C3 0.565 -0.441 0.026
N4 1.948 -0.867 0.018
O5 -0.358 -1.539 -0.033
C6 0.341 0.443 -1.139
C7 -0.914 0.547 -1.804
O8 0.088 -0.246 -2.367
H9 -1.837 -0.088 1.483
H10 -1.232 1.182 2.558
H11 -1.381 1.503 0.824
H12 0.992 1.095 1.431
H13 0.584 -0.440 2.184
H14 2.165 -1.288 -0.906
H15 2.112 -1.571 0.745
H16 -0.322 -1.897 -0.899
H17 1.093 1.272 -1.223
H18 -1.811 0.005 -1.435
H19 -1.113 1.417 -2.384

Relaxed positions:
C1 -1.129 0.728 1.566
C2 0.304 0.259 1.369
C3 0.555 -0.461 0.052
N4 1.941 -0.877 0.009
O5 -0.359 -1.546 -0.012
C6 0.349 0.447 -1.143
C7 -0.937 0.556 -1.818
O8 0.114 -0.256 -2.372
H9 -1.823 -0.107 1.488
H10 -1.246 1.181 2.549
H11 -1.410 1.474 0.824
H12 0.998 1.097 1.424
H13 0.581 -0.434 2.166
H14 2.143 -1.323 -0.878
H15 2.108 -1.561 0.737
H16 -0.313 -1.886 -0.913
H17 1.061 1.260 -1.225
H18 -1.779 -0.001 -1.433
H19 -1.159 1.448 -2.389

Forces:
C1 -1.028 -0.585 -1.644
C2 0.223 0.011 -1.033
C3 -0.299 -1.004 1.742
N4 0.214 -0.474 -0.837
O5 0.056 0.671 1.435
C6 1.829 1.363 0.037
C7 -2.322 -0.096 0.111
O8 0.881 -0.855 -0.438
H9 0.561 0.587 0.176
H10 -0.108 0.415 0.830
H11 0.221 -0.427 0.619
H12 0.189 0.073 0.141
H13 0.079 -0.150 0.003
H14 -0.109 0.285 0.984
H15 -0.183 0.340 -0.468
H16 0.133 -0.452 -1.312
H17 -0.856 -0.792 0.022
H18 0.796 0.402 -0.157
H19 -0.276 0.688 -0.211

Work:
C1 0.043
C2 0.014
C3 0.034
N4 0.005
O5 0.013
C6 0.010
C7 0.025
O8 0.017
H9 -0.001
H10 -0.003
H11 0.003
H12 0.000
H13 -0.001
H14 0.010
H15 0.004
H16 0.007
H17 0.018
H18 0.011
H19 0.018

Sum of the work: 0.229 eV. Energy above the relaxed shape: 0.227 eV

CO[C@@H](O)C(=O)CC(C)C

Positions:
C1 -2.927 -1.782 1.550
O2 -2.172 -0.803 0.855
C3 -1.434 -1.425 -0.141
O4 -2.164 -1.996 -1.179
C5 -0.530 -0.239 -0.714
O6 -0.712 0.019 -1.898
C7 0.339 0.477 0.225
C8 1.409 1.384 -0.482
C9 2.363 0.516 -1.217
C10 2.041 2.277 0.571
H11 -2.284 -2.555 1.959
H12 -3.658 -2.254 0.928
H13 -3.438 -1.241 2.350
H14 -0.747 -2.190 0.275
H15 -2.208 -1.373 -1.875
H16 -0.302 1.100 0.827
H17 0.827 -0.238 0.900
H18 0.813 2.019 -1.158
H19 1.929 -0.078 -1.947
H20 2.931 -0.146 -0.518
H21 3.130 1.162 -1.720
H22 2.589 1.655 1.325
H23 2.790 2.898 0.132
H24 1.331 2.901 1.113

Relaxed positions:
C1 -2.941 -1.782 1.550
O2 -2.170 -0.823 0.843
C3 -1.396 -1.409 -0.167
O4 -2.145 -2.007 -1.163
C5 -0.561 -0.257 -0.738
O6 -0.696 0.029 -1.907
C7 0.335 0.482 0.213
C8 1.374 1.368 -0.463
C9 2.407 0.530 -1.206
C10 2.048 2.260 0.572
H11 -2.293 -2.550 1.981
H12 -3.670 -2.254 0.894
H13 -3.450 -1.250 2.346
H14 -0.746 -2.177 0.275
H15 -2.131 -1.393 -1.911
H16 -0.332 1.067 0.851
H17 0.812 -0.244 0.878
H18 0.853 1.997 -1.187
H19 1.943 -0.088 -1.972
H20 2.938 -0.122 -0.510
H21 3.145 1.168 -1.691
H22 2.564 1.657 1.322
H23 2.786 2.908 0.101
H24 1.323 2.890 1.088

Forces:
C1 -0.241 0.746 0.876
O2 -0.280 -0.731 -0.059
C3 1.784 1.092 -1.109
O4 0.091 -1.140 1.950
C5 -1.999 -1.502 -1.340
O6 0.572 0.208 1.002
C7 1.462 0.749 -0.319
C8 -2.248 -0.084 1.092
C9 2.906 1.181 0.860
C10 0.613 -1.086 0.793
H11 0.236 -0.064 0.181
H12 -0.415 -0.175 -0.564
H13 0.108 -0.263 -0.033
H14 -0.543 0.069 -0.012
H15 0.074 1.249 -1.187
H16 -0.361 0.146 0.382
H17 -0.122 0.098 -0.057
H18 0.429 -0.237 -0.069
H19 -0.993 -1.046 -1.327
H20 -0.433 0.459 -0.381
H21 -0.506 -0.602 0.311
H22 -0.499 0.393 -0.469
H23 0.465 0.615 -0.361
H24 -0.101 -0.074 -0.157

Work:
C1 0.002
O2 0.007
C3 0.057
O4 0.023
C5 0.061
O6 0.001
C7 0.001
C8 0.050
C9 0.077
C10 0.012
H11 0.001
H12 0.012
H13 0.001
H14 0.000
H15 0.012
H16 0.008
H17 0.001
H18 0.012
H19 0.015
H20 0.002
H21 -0.001
H22 0.007
H23 0.008
H24 0.003

Sum of the work: 0.371 eV. Energy above the relaxed shape: 0.375 eV

Cc1ncccc1Br

Positions:
C1 0.837 1.588 1.284
C2 0.374 0.496 0.374
N3 1.300 -0.103 -0.383
C4 0.768 -0.995 -1.089
C5 -0.383 -1.528 -1.330
C6 -1.358 -0.918 -0.553
C7 -0.966 0.099 0.301
Br8 -2.268 0.943 1.378
H9 1.907 1.719 1.159
H10 0.617 1.346 2.324
H11 0.326 2.525 1.060
H12 1.716 -1.535 -1.793
H13 -0.633 -2.328 -2.011
H14 -2.394 -1.220 -0.604

Relaxed positions:
C1 0.837 1.588 1.284
C2 0.374 0.496 0.374
N3 1.300 -0.103 -0.383
C4 0.925 -1.085 -1.206
C5 -0.383 -1.528 -1.330
C6 -1.358 -0.918 -0.553
C7 -0.966 0.099 0.301
Br8 -2.268 0.943 1.378
H9 1.907 1.719 1.159
H10 0.617 1.346 2.324
H11 0.326 2.525 1.060
H12 1.716 -1.535 -1.793
H13 -0.633 -2.328 -2.011
H14 -2.394 -1.220 -0.604

Forces:
C1 -0.071 0.027 0.021
C2 -0.112 1.152 1.087
N3 -0.500 2.989 2.866
C4 9.258 -4.913 -6.556
C5 -5.175 -0.632 0.557
C6 -1.101 -0.116 0.130
C7 -0.053 0.056 0.074
Br8 0.005 0.012 0.002
H9 -0.007 0.001 0.005
H10 0.004 0.010 0.003
H11 0.012 -0.012 0.009
H12 -2.616 1.216 1.688
H13 0.435 0.137 0.024
H14 -0.079 0.073 0.088

Work:
C1 0.000
C2 0.000
N3 0.000
C4 1.331
C5 0.000
C6 0.000
C7 0.000
Br8 0.000
H9 0.000
H10 0.000
H11 0.000
H12 0.000
H13 0.000
H14 0.000

Sum of the work: 1.331 eV. Energy above the relaxed shape: 1.464 eV

C#CCCOCOCC(C)(C)C

Positions:
C1 1.447 2.388 1.754
C2 0.473 2.042 2.456
C3 -0.821 1.799 2.958
C4 -1.554 0.538 2.313
O5 -1.910 1.051 0.959
C6 -2.362 0.167 0.123
O7 -1.279 -0.730 -0.264
C8 -0.445 -0.104 -1.145
C9 0.931 -0.915 -1.321
C10 1.413 -1.365 -0.005
C11 0.294 -2.040 -2.066
C12 1.870 -0.135 -2.149
H13 2.447 2.614 1.359
H14 -0.871 1.201 4.029
H15 -1.621 2.653 2.991
H16 -2.620 0.352 2.644
H17 -0.983 -0.231 1.988
H18 -3.104 -0.550 0.378
H19 -2.730 0.810 -0.871
H20 -0.703 0.412 -2.035
H21 0.074 0.839 -0.418
H22 0.646 -1.962 0.567
H23 1.700 -0.502 0.479
H24 2.199 -2.095 -0.260
H25 1.165 -2.749 -2.506
H26 -0.410 -2.571 -1.650
H27 -0.087 -1.803 -3.039
H28 2.691 -0.769 -2.392
H29 2.102 0.750 -1.621
H30 1.592 0.237 -2.995

Relaxed positions:
C1 1.455 2.371 1.839
C2 0.400 2.087 2.348
C3 -0.874 1.712 2.960
C4 -1.591 0.627 2.177
O5 -1.989 1.180 0.935
C6 -2.384 0.206 0.009
O7 -1.344 -0.635 -0.378
C8 -0.321 0.051 -1.091
C9 0.840 -0.895 -1.358
C10 1.419 -1.386 -0.033
C11 0.370 -2.082 -2.195
C12 1.902 -0.110 -2.124
H13 2.384 2.632 1.397
H14 -0.695 1.357 3.976
H15 -1.519 2.588 3.027
H16 -2.473 0.289 2.731
H17 -0.928 -0.225 2.018
H18 -3.150 -0.448 0.433
H19 -2.780 0.764 -0.841
H20 -0.733 0.421 -2.039
H21 0.025 0.908 -0.507
H22 0.675 -1.950 0.527
H23 1.746 -0.546 0.582
H24 2.277 -2.034 -0.214
H25 1.207 -2.745 -2.416
H26 -0.392 -2.652 -1.667
H27 -0.052 -1.744 -3.143
H28 2.763 -0.745 -2.331
H29 2.245 0.750 -1.546
H30 1.514 0.253 -3.077

Forces:
C1 -1.211 -0.837 1.812
C2 3.234 1.621 -2.684
C3 -4.296 -3.545 3.357
C4 -3.086 4.761 -2.348
O5 0.134 2.512 2.095
C6 0.187 -0.197 -5.082
O7 -1.993 -0.340 -1.141
C8 6.446 3.764 4.685
C9 -5.824 -0.060 -1.375
C10 -0.444 -2.896 -0.633
C11 6.736 -0.857 -4.987
C12 1.655 -1.800 4.341
H13 -1.208 -0.245 0.357
H14 0.856 2.347 -1.624
H15 1.919 -1.407 -0.134
H16 1.724 -0.279 0.930
H17 2.090 -2.909 0.602
H18 -1.051 -0.224 0.974
H19 0.772 -1.787 2.355
H20 -1.371 -0.229 -0.970
H21 -1.522 -1.541 -2.069
H22 0.662 0.952 -0.611
H23 1.134 1.448 1.766
H24 0.312 0.510 0.718
H25 -1.622 0.718 1.416
H26 -3.345 -2.799 2.897
H27 -0.505 1.074 -0.533
H28 1.191 -0.172 0.190
H29 1.155 0.800 1.007
H30 -2.730 1.615 -5.309

Work:
C1 0.079
C2 0.063
C3 0.271
C4 0.429
O5 0.132
C6 0.284
O7 0.114
C8 0.818
C9 0.290
C10 0.038
C11 0.596
C12 0.058
H13 0.043
H14 0.301
H15 0.141
H16 0.176
H17 0.058
H18 0.040
H19 0.057
H20 0.021
H21 0.076
H22 0.028
H23 0.085
H24 0.044
H25 0.031
H26 0.059
H27 0.051
H28 0.047
H29 0.120
H30 0.337

Sum of the work: 4.886 eV. Energy above the relaxed shape: 5.013 eV